**Heart of single atoms of S, S20, computed**

Start (Å):
S (0.01, 1.85, 0.13); S (0.81, 3.58, -0.03); S (2.46, 4.42, 0.11); S (4.19, 4.30, 0.11); S (5.71, 3.25, -0.10); S (6.06, 1.44, -0.13); S (5.51, -0.33, -0.04); S (4.35, -1.72, -0.04); S (2.98, -3.03, 0.05); S (1.60, -4.28, 0.09); S (0.43, -5.65, 0.03); S (-1.63, -4.22, 0.02); S (-2.98, -2.94, 0.00); S (-4.36, -1.68, -0.04); S (-5.48, -0.32, 0.07); S (-6.04, 1.33, -0.12); S (-5.66, 3.25, 0.09); S (-4.12, 4.31, -0.04); S (-2.32, 4.42, 0.05); S (-0.84, 3.51, -0.01)

Relaxed: 2 S6, S5 and S3
Energy released: 3362 kJ/mol, ±2%

Heated to 2200 K, 1.5 ps at each temperature: S6, S5 and 3 S3

---

**Pair of linked rings of single atoms of C and H, C12H12**

Start (Å):
C (1.93, -0.04, 0.02); C (1.58, 0.91, -0.13); C (0.82, 1.61, 0.04); C (-0.04, 1.79, -0.06); C (-1.05, 1.58, 0.01); C (-1.48, 0.90, -0.01); C (-1.89, 0.06, 0.06); C (-1.48, -0.79, 0.08); C (-0.96, -1.55, -0.02); C (-0.04, -1.79, -0.04); C (0.81, -1.59, -0.06); C (1.61, -0.95, 0.05); H (3.92, 0.06, -0.11); H (3.42, 0.06, 1.04); H (2.81, 0.04, 1.56); H (1.98, -0.07, 1.87); H (0.84, -0.18, 1.70); H (0.38, 0.01, 0.87); H (0.14, 0.03, 0.04); H (0.38, -0.05, -0.77); H (1.02, -0.13, -1.70); H (1.87, 0.10, -1.90); H (2.82, 0.10, -1.54); H (3.53, 0.04, -0.91)

Relaxed: C12 and 6 H2 (hydrogen)
Energy released: 12519 kJ/mol, ±2%

---

**Spider of single atoms of Be and O, Be19O20**

Start (Å):
O (1.49, -0.00, 0.00); Be (0.83, 1.11, 0.04); O (-0.40, 1.38, 0.05); Be (-1.22, 0.48, 0.06); O (-1.11, -0.63, 0.02); Be (-0.40, -1.44, 0.00); O (0.89, -1.09, -0.08); Be (2.52, 1.05, 0.67); O (3.64, 1.62, 1.10); Be (4.66, 1.99, 0.04); O (5.41, 2.30, -0.96); Be (1.11, 2.54, 0.59); O (1.49, 3.63, 1.19); Be (1.83, 4.51, 0.23); O (2.22, 5.40, -1.06); Be (-1.11, 2.66, 0.60); O (-1.61, 3.65, 1.16); Be (-1.92, 4.62, 0.15); O (-2.32, 5.41, -1.07); Be (-2.54, 0.95, 0.69); O (-3.73, 1.60, 1.15); Be (-4.50, 1.86, 0.08); O (-5.31, 2.10, -0.95); Be (-2.67, -1.10, 0.65); O (-3.64, -1.53, 1.04); Be (-4.46, -1.75, 0.05); O (-5.43, -2.31, -1.02); Be (-1.08, -2.49, 0.63); O (-1.53, -3.72, 1.14); Be (-1.82, -4.48, 0.15); O (-2.23, -5.43, -0.97); Be (1.15, -2.59, 0.62); O (1.58, -3.62, 1.16); Be (1.99, -4.51, 0.09); O (2.18, -5.31, -0.92); Be (2.57, -1.10, 0.66); O (3.78, -1.55, 1.11); Be (4.50, -1.87, 0.24); O (5.37, -2.15, -0.96)

Relaxed: Be19O20
Energy released: 6710 kJ/mol, ±2%

---

**Spider of single atoms of C, C39**

Start (Å):
C (1.90, 0.10, -0.06); C (1.02, 1.32, 0.02); C (-0.37, 1.52, -0.06); C (-1.49, 0.63, 0.05); C (-1.38, -0.63, 0.06); C (-0.43, -1.54, 0.02); C (1.02, -1.34, 0.07); C (2.84, 1.28, 0.81); C (4.16, 1.74, 1.21); C (5.12, 2.18, 0.04); C (6.16, 2.59, -1.14); C (1.22, 2.90, 0.79); C (1.66, 4.13, 1.31); C (2.04, 5.12, 0.15); C (2.52, 6.09, -1.04); C (-1.23, 2.95, 0.76); C (-1.79, 4.17, 1.22); C (-2.16, 5.17, 0.04); C (-2.51, 6.11, -1.05); C (-2.91, 1.27, 0.79); C (-4.14, 1.70, 1.37); C (-5.20, 1.97, 0.04); C (-6.03, 2.47, -1.05); C (-2.95, -1.21, 0.76); C (-4.11, -1.79, 1.32); C (-5.06, -2.12, 0.10); C (-6.12, -2.54, -1.08); C (-1.09, -2.99, 0.72); C (-1.78, -4.26, 1.22); C (-2.09, -5.25, 0.14); C (-2.49, -6.08, -1.03); C (1.31, -2.94, 0.60); C (1.82, -4.25, 1.34); C (2.13, -5.16, 0.10); C (2.56, -6.10, -1.13); C (2.89, -1.24, 0.76); C (4.22, -1.78, 1.37); C (5.17, -2.08, 0.12); C (6.00, -2.51, -1.13)

Relaxed: C39
Energy released: 7024 kJ/mol, ±2%

---

**Spiral of single atoms of H, Na and O, Na11H9O9**

Start (Å):
H (-0.45, 1.04, 0.05); Na (-1.90, -0.12, 0.02); Na (-1.46, -1.84, -0.03); O (0.21, -2.72, 0.02); O (1.90, -2.37, -0.00); O (3.35, -0.96, 0.01); Na (3.58, 0.69, 0.00); H (2.93, 2.54, -0.09); Na (1.69, 3.95, -0.01); H (0.05, 4.38, -0.11); H (-1.87, 4.24, 0.08); O (-3.36, 3.43, -0.00); Na (-4.55, 2.08, 0.06); H (-5.27, 0.45, 0.04); H (-5.37, -1.44, -0.12); H (-4.72, -3.15, -0.02); Na (-3.63, -4.74, -0.04); O (-2.10, -5.63, 0.02); Na (-0.29, -6.20, -0.13); Na (1.62, -6.33, -0.17); Na (3.41, -5.68, -0.04); Na (4.81, -4.60, -0.05); Na (6.19, -3.34, -0.04); O (6.84, -1.51, 0.03); O (7.17, 0.28, 0.09); O (6.93, 2.09, -0.02); H (6.49, 3.87, -0.02); O (5.39, 5.43, -0.04); H (3.97, 6.72, -0.01)

Relaxed: Na11H7O7, H2 and O2 (oxygen)
Energy released: 1230 kcal/mol, ±2%

Heated to 2200 K, 1.5 ps at each temperature: Na11H5O8, H2O and H2

---

**Star of single atoms of H and O, H10O11**

Start (Å):
O 0.08 3.36 0.02
H -0.27 2.51 -0.02
O -0.65 1.54 -0.05
H -0.95 0.59 0.01
O -1.19 -0.27 0.03
H -1.53 -1.16 0.09
O -1.83 -2.03 0.01
H -0.82 -2.02 -0.05
O -0.00 -1.43 0.01
H 0.68 -0.72 -0.07
O 1.36 -0.20 -0.00
H 2.31 0.27 -0.04
O 3.10 1.01 -0.02
H 1.43 1.01 -0.03
O 0.53 1.16 -0.16
H -1.40 1.06 -0.08
O -2.40 1.00 0.03
H -2.32 0.33 -0.03
O 0.83 -1.89 0.04
H 1.71 -2.50 -0.02
O 1.50 -1.26 0.05

Relaxed: 2 H2O2, 2 HO2, H2O and 2 HO
Energy released: 88.4 eV, ±2%

Relaxed positions (Å):
O -2.27 3.23 1.50
H -1.35 2.90 1.55
O 0.29 1.94 1.10
H 0.04 1.00 0.98
O -0.60 -0.55 0.23
H -1.34 -0.04 -0.19
O -1.30 -1.19 1.33
H -1.27 -2.12 1.04
O 0.16 -3.25 -0.04
H 0.98 -1.58 -0.50
O 1.84 -1.23 -0.84
H 2.58 0.67 -1.08
O 2.66 1.63 -1.17
H 1.03 2.32 -0.61
O 0.13 2.44 -0.25
H -1.65 1.89 -0.79
O -2.28 1.16 -0.85
H -3.04 1.47 -0.35
O 1.03 -4.24 -0.02
H 1.85 -3.82 -0.36
O 2.65 -2.27 -0.95

Heated to 2200 K, 1.5 ps at each temperature: H2O3, 2 H2O2, HO2, H2O and HO